Isomers, calculated (gas phase, 298.15 K)

C4H7BrO2 (±0.17 kcal/mol):

{"isomer": "CO/C=C\\OCBr", "relative_enthalpy_kcal_per_mol": 0.3}
{"isomer": "CO/C=C/OCBr", "relative_enthalpy_kcal_per_mol": 0.0}

C3H7NO2S (±0.17 kcal/mol):

{"isomer": "C/C(=N\\O)[S@](C)=O", "relative_enthalpy_kcal_per_mol": 0.9}
{"isomer": "C/C(=N/O)[S@](C)=O", "relative_enthalpy_kcal_per_mol": 0.0}

C18H22N2O (±0.9 kcal/mol):

{"isomer": "Cc1ccc(/N=C/[C@H]2CCCc3occc32)c(N(C)C)c1", "relative_enthalpy_kcal_per_mol": 39.8}
{"isomer": "N#Cc1cccc(C=O)c1CC[C@H]1C[C@@H]2CCCCN[C@@H]21", "relative_enthalpy_kcal_per_mol": 38.5}
{"isomer": "C=CNc1occc1CCCc1cncc2c1CCCC2", "relative_enthalpy_kcal_per_mol": 34.7}
{"isomer": "CC(=O)[C@H]1C[C@H]2[C@@H](C[C@@H]1[C@H](C)c1ccccn1)C[C@H]2C#N", "relative_enthalpy_kcal_per_mol": 27.1}
{"isomer": "CNc1cccc(OC[C@H]2CCNc3ccccc3C2)c1", "relative_enthalpy_kcal_per_mol": 21.5}
{"isomer": "O[C@H](Cc1ccncc1)NCc1cccc2c1CCCC2", "relative_enthalpy_kcal_per_mol": 10.7}
{"isomer": "c1ccc2c(OC[C@]34CCCC[C@H]3CCN4)nccc2c1", "relative_enthalpy_kcal_per_mol": 6.5}
{"isomer": "CC(=O)[C@H]1CCCC[C@@H]1[C@@H](C)c1nccc2ncccc12", "relative_enthalpy_kcal_per_mol": 0.0}

C17H31NO4S2 (±0.3 kcal/mol):

{"isomer": "NS(=O)(=O)[C@H]1CCC[C@]2(OCC3CCCC3)[C@@H](O)CCS[C@@H]2CC1", "relative_enthalpy_kcal_per_mol": 4.8}
{"isomer": "NS(=O)(=O)[C@H]1CCC[C@]2(OCC3CCCC3)[C@@H](CC1)SCC[C@H]2O", "relative_enthalpy_kcal_per_mol": 2.3}
{"isomer": "NS(=O)(=O)[C@H]1CCC[C@]2(OCC3CCCC3)[C@H](O)CCS[C@H]2CC1", "relative_enthalpy_kcal_per_mol": 0.5}
{"isomer": "NS(=O)(=O)[C@H]1CCC[C@]2(OCC3CCCC3)[C@@H](O)CCS[C@H]2CC1", "relative_enthalpy_kcal_per_mol": 0.0}

C13H15NO (±0.2 kcal/mol):

{"isomer": "Cc1ccc(/C=C\\[C@H]2C[C@H]2C(N)=O)cc1", "relative_enthalpy_kcal_per_mol": 2.8}
{"isomer": "Cc1ccc(/C=C\\[C@H]2C[C@@H]2C(N)=O)cc1", "relative_enthalpy_kcal_per_mol": 1.3}
{"isomer": "Cc1ccc(/C=C/[C@H]2C[C@H]2C(N)=O)cc1", "relative_enthalpy_kcal_per_mol": 0.7}
{"isomer": "Cc1ccc(/C=C/[C@H]2C[C@@H]2C(N)=O)cc1", "relative_enthalpy_kcal_per_mol": 0.0}

C7H11NO3 (±0.2 kcal/mol):

{"isomer": "C=C(CO/C=C\\CO)C(N)=O", "relative_enthalpy_kcal_per_mol": 0.6}
{"isomer": "C=C(CO/C=C/CO)C(N)=O", "relative_enthalpy_kcal_per_mol": 0.0}

C12H18N2OS (±0.3 kcal/mol):

{"isomer": "CN(c1nccs1)[C@H]1CO[C@H]2CCCC[C@@H]12", "relative_enthalpy_kcal_per_mol": 2.2}
{"isomer": "CN(c1nccs1)[C@H]1CO[C@@H]2CCCC[C@H]21", "relative_enthalpy_kcal_per_mol": 1.7}
{"isomer": "CN(c1nccs1)[C@H]1CO[C@H]2CCCC[C@H]12", "relative_enthalpy_kcal_per_mol": 1.0}
{"isomer": "CN(c1nccs1)[C@H]1CO[C@@H]2CCCC[C@@H]21", "relative_enthalpy_kcal_per_mol": 0.0}

C6H11NO (±0.4 kcal/mol):

{"isomer": "C=CCC(=O)CCN", "relative_enthalpy_kcal_per_mol": 13.6}
{"isomer": "CCC(=O)/C=C/CN", "relative_enthalpy_kcal_per_mol": 11.0}
{"isomer": "C=CCC(=O)N(C)C", "relative_enthalpy_kcal_per_mol": 9.3}
{"isomer": "C/C=C/C(=O)CCN", "relative_enthalpy_kcal_per_mol": 9.2}
{"isomer": "C=CCN(C)C(C)=O", "relative_enthalpy_kcal_per_mol": 6.3}
{"isomer": "C/C=N/C(=O)CCC", "relative_enthalpy_kcal_per_mol": 1.1}
{"isomer": "NC(=O)CC1CCC1", "relative_enthalpy_kcal_per_mol": 0.0}
{"isomer": "CC(=O)/N=C/C(C)C", "relative_enthalpy_kcal_per_mol": 0.0}